Conformers of O=C(/C=C\[C@H]1CO1)CF, calculated (gas phase, atoms numbered as in the SMILES, hydrogens last, ±0.004 eV):

conformer	shape	relative energy (eV)
1	O1-C2-C3-C4 -13°; C3-C4-C5-C6 138°; O1-C2-C8-F9 180°	0.000
2	O1-C2-C3-C4 -12°; C3-C4-C5-C6 137°; O1-C2-C8-F9 -1°	0.066
3	O1-C2-C3-C4 134°; C3-C4-C5-C6 -86°; O1-C2-C8-F9 170°	0.126
4	O1-C2-C3-C4 89°; C3-C4-C5-C6 -56°; O1-C2-C8-F9 171°	0.147